Electron affinities of radicals (calculated, isolated molecules, 298.15 K, machine-learned potential, ±0.5 kcal/mol)

radical	anion	electron affinity (kcal/mol)
[O]Cc1cc(Cl)on1	[O-]Cc1cc(Cl)on1	58.1
[O]Cc1cc(F)no1	[O-]Cc1cc(F)no1	62.1